Reaction enthalpies from bond strengths (computed, isolated molecules, 298.15 K, bond dissociation enthalpies in kJ/mol, machine-learned potential, ±2 kJ/mol):

CCc1cncc(C)c1 + chloromethane, CCl -> Cc1cncc(C(C)C)c1 + hydrogen chloride, Cl; broken C-H in CCc1cncc(C)c1 365.9, C-Cl in chloromethane, CCl 349.7; formed C-C in Cc1cncc(C(C)C)c1 320.8, H-Cl in hydrogen chloride, Cl 431.1; ΔH 715.6 - 751.9 = -36.3 kJ/mol

Cc1cncc(CN)c1 + hydrogen fluoride, F -> NF + Cc1cncc(C)c1; broken N-C in Cc1cncc(CN)c1 307.2, F-H in hydrogen fluoride, F 570.3; formed N-F in NF 291.8, C-H in Cc1cncc(C)c1 375.5; ΔH 877.5 - 667.3 = 210.2 kJ/mol